# Tautomeric equilibria, calculated (isolated molecules, 298.15 K, ±0.6 kcal/mol)

tautomer A: tautomer B | ΔH (A to B) (kcal/mol) | ΔG (A to B) (kcal/mol)
CC(=O)Nc1cnc(C(C)=O)cn1: C=C(O)N=C1C=NC(=C(C)O)C=N1 | 43.1 | 44.5
CC(=O)Nc1cnc(C(C)=O)cn1: C=C(O)c1c[nH]c(=NC(C)=O)cn1 | 19.6 | 20.9
CC(=O)Nc1cnc(C(C)=O)cn1: C=C(O)c1cnc(NC(C)=O)cn1 | 8.9 | 9.7
CC(=O)Nc1cnc(C(C)=O)cn1: C=C(O)C1C=NC(=NC(C)=O)C=N1 | 47.8 | 48.4
CC(=O)Nc1cnc(C(N)=O)cn1: C=C(O)Nc1cnc(C(=N)O)cn1 | 34.8 | 36.1
CC(=O)Nc1cnc(C(N)=O)cn1: CC(O)=Nc1cnc(C(N)=O)cn1 | 5.9 | 6.8
CC(=O)Nc1cnc(C(N)=O)cn1: C=C(O)N=C1C=NC(=C(N)O)C=N1 | 48.1 | 49.3
CC(=O)Nc1cnc(C(N)=O)cn1: CC(=O)N=C1C=NC(=C(N)O)C=N1 | 35.8 | 35.9